**Calculated electron affinities of radicals (gas phase, 298.15 K, from a machine-learned potential, ±3 kJ/mol)**

radical	anion	electron affinity (kJ/mol)
N#COCc1cn(C#N)c(C[O])c1C(=O)c1ccccc1	N#COCc1cn(C#N)c(C[O-])c1C(=O)c1ccccc1	310